Conformers, computed (isolated molecules, atoms numbered as in the SMILES, hydrogens last, machine-learned potential, ±0.1 kcal/mol)

CC(=O)Nc1ccc(C2CC2)o1

conformer: shape | ΔE (kcal/mol)
1: C1-C2-N4-C5 178°; C2-N4-C5-C6 1°; C7-C8-C9-C10 23° | 0.00
2: C1-C2-N4-C5 -178°; C2-N4-C5-C6 0°; C7-C8-C9-C10 93° | 0.01
3: C1-C2-N4-C5 -177°; C2-N4-C5-C6 -2°; C7-C8-C9-C10 21° | 0.05
4: C1-C2-N4-C5 0°; C2-N4-C5-C6 6°; C7-C8-C9-C10 91° | 2.13
5: C1-C2-N4-C5 0°; C2-N4-C5-C6 0°; C7-C8-C9-C10 34° | 3.45

CC(=O)O/N=C/C(=O)O

1: C1-C2-O4-N5 -180°; C2-O4-N5-C6 179°; N5-C6-C7-O8 179°; C6-C7-O9-H14 0°; hydrogen bond O9-H···N5 2.08 Å | 0.00
2: C1-C2-O4-N5 0°; C2-O4-N5-C6 -180°; N5-C6-C7-O8 -180°; C6-C7-O9-H14 180° | 1.10
3: C1-C2-O4-N5 180°; C2-O4-N5-C6 180°; N5-C6-C7-O8 -179°; C6-C7-O9-H14 -180° | 1.53
4: C1-C2-O4-N5 0°; C2-O4-N5-C6 180°; N5-C6-C7-O8 180°; C6-C7-O9-H14 0°; hydrogen bond O9-H···N5 2.10 Å | 1.88
5: C1-C2-O4-N5 -180°; C2-O4-N5-C6 180°; N5-C6-C7-O8 -2°; C6-C7-O9-H14 180° | 2.88

CC(=O)O/N=C\C(=O)O

1: C1-C2-O4-N5 0°; C2-O4-N5-C6 -180°; N5-C6-C7-O8 180°; C6-C7-O9-H14 0° | 0.00
2: C1-C2-O4-N5 178°; C2-O4-N5-C6 178°; N5-C6-C7-O8 -4°; C6-C7-O9-H14 180° | 1.21
3: C1-C2-O4-N5 -1°; C2-O4-N5-C6 -179°; N5-C6-C7-O8 114°; C6-C7-O9-H14 179° | 1.64
4: C1-C2-O4-N5 161°; C2-O4-N5-C6 91°; N5-C6-C7-O8 115°; C6-C7-O9-H14 7°; hydrogen bond O9-H···O3 1.87 Å | 2.63